Tautomeric equilibria (calculated, isolated molecules, 298.15 K, ±1.4 kJ/mol):

tautomer A   tautomer B   ΔH (A to B) (kJ/mol)  ΔG (A to B) (kJ/mol)  B at equilibrium (%)
C#CCC(=O)CS  C#CCC(O)=CS  22                    24                    <1
C#CCC(=O)CS  C#CCC(O)C=S  48                    50                    <1
C#CCC(=O)CS  C#CC=C(O)CS  12                    14                    <1